Proton affinities (calculated, isolated molecules, 298.15 K, ±2 kJ/mol)

CC(=O)CCC(=NO)[Si](C)(C)C:

{"ion_formed": "CC(=O)CCC(=[NH+]O)[Si](C)(C)C", "atom": "N", "proton_affinity_kj_per_mol": 947}

C=COCC=COc1ccccc1:

{"ion_formed": "C=COCC=C[OH+]c1ccccc1", "atom": "O", "proton_affinity_kj_per_mol": 836}
{"ion_formed": "C=C[OH+]CC=COc1ccccc1", "atom": "O", "proton_affinity_kj_per_mol": 811}

CCCSCBr:

{"ion_formed": "CCC[SH+]CBr", "atom": "S", "proton_affinity_kj_per_mol": 816}

COC(=O)C1CCCC(C(F)(F)F)N1:

{"ion_formed": "COC(=O)C1CCCC(C(F)(F)F)[NH2+]1", "atom": "N", "proton_affinity_kj_per_mol": 918}
{"ion_formed": "COC(=[OH+])C1CCCC(C(F)(F)F)N1", "atom": "O", "proton_affinity_kj_per_mol": 858}